# Computed tautomeric equilibria (isolated molecules, 298.15 K, ±3 kJ/mol)

tautomer A: tautomer B | ΔH (A to B) (kJ/mol) | ΔG (A to B) (kJ/mol)
OC=CC=CCc1ccccc1: O=CCC=CCc1ccccc1 | -15.5 | -16.5
CC(O)=CC(CC(=O)O)c1ccccc1: CC(=O)CC(CC(=O)O)c1ccccc1 | -40.2 | -40.7
C=C(O)CC(CC(=O)O)c1ccccc1: CC(=O)CC(CC(=O)O)c1ccccc1 | -48.4 | -48.9
C=C(O)CC(C=C(O)O)c1ccccc1: CC(=O)CC(CC(=O)O)c1ccccc1 | -149.5 | -149.5
CC(=O)CC(C=C(O)O)c1ccccc1: CC(=O)CC(CC(=O)O)c1ccccc1 | -93.6 | -94.6
CSc1ccc2[nH]c(N)nc2c1: CSc1ccc2nc(N)[nH]c2c1 | -1.2 | -1.2
CSc1ccc2[nH]c(=N)[nH]c2c1: CSc1ccc2nc(N)[nH]c2c1 | -27.6 | -25.7
COC(O)=CN=CCN(C)C: COC(=O)CN=CCN(C)C | -68.5 | -71.3
CC(=O)N=C(O)C(O)OCF: CC(=O)NC(O)C(=O)OCF | -46.9 | -50.5
CC(=O)NC(=O)C(O)OCF: CC(=O)NC(O)C(=O)OCF | -5.7 | -8.0
C=C(O)NC(O)=C(O)OCF: CC(=O)NC(O)C(=O)OCF | -194.0 | -198.5
CC(O)=NC(O)C(=O)OCF: CC(=O)NC(O)C(=O)OCF | -47.2 | -50.4
C=C(O)c1cncc(-c2ccccc2)c1: CC(=O)c1cncc(-c2ccccc2)c1 | -50.0 | -51.5
C=CC1CCC(C2CC2)C(OC(=C)O)C1: C=CC1CCC(C2CC2)C(OC(C)=O)C1 | -124.1 | -128.2
N=C1C=CC(C(O)=CC(O)=CN)C=C1: NCC(=O)CC(=O)c1ccc(N)cc1 | -159.0 | -160.1
N=C1C=CC(C(=O)C=C(O)CN)=CC1: NCC(=O)CC(=O)c1ccc(N)cc1 | -109.5 | -108.8
N=C1C=CC(=C(O)CC(=O)CN)C=C1: NCC(=O)CC(=O)c1ccc(N)cc1 | -107.4 | -106.6
N=C1C=CC(C(O)=CC(=O)CN)=CC1: NCC(=O)CC(=O)c1ccc(N)cc1 | -104.7 | -102.8